Reaction energies (calculated, isolated molecules, 298.15 K, ±0.03 eV)

| reaction | type | heat of reaction (eV) | Gibbs energy of reaction (eV) |
| --- | --- | --- | --- |
| CS(=O)CC(=O)OO[N+](=O)[O-] + chlorine (ClCl) -> O=C(CS(=O)CCl)OO[N+](=O)[O-] + hydrogen chloride (Cl) | chlorination of a saturated carbon | -1.075 | -1.034 |